Conformers, calculated (isolated molecules, atoms numbered as in the SMILES, hydrogens last, ±0.1 kcal/mol)

CCOC(=O)Nc1cncnn1

conformer	shape	ΔE (kcal/mol)
1	C1-C2-O3-C4 -84°; C2-O3-C4-O5 -2°; O3-C4-N6-C7 180°; C4-N6-C7-C8 -1°	0.00
2	C1-C2-O3-C4 180°; C2-O3-C4-O5 0°; O3-C4-N6-C7 -180°; C4-N6-C7-C8 0°	0.02
3	C1-C2-O3-C4 -179°; C2-O3-C4-O5 0°; O3-C4-N6-C7 0°; C4-N6-C7-C8 0°	2.70
4	C1-C2-O3-C4 83°; C2-O3-C4-O5 2°; O3-C4-N6-C7 1°; C4-N6-C7-C8 2°	2.77
5	C1-C2-O3-C4 -179°; C2-O3-C4-O5 180°; O3-C4-N6-C7 -180°; C4-N6-C7-C8 -1°	7.47

N[C@H]1CCCN[C@H]1NC(=O)c1c(NO)c[nH]c1F

conformer	shape	ΔE (kcal/mol)
1	H19-N1-C2-C3 173°; N6-C7-N8-C9 -164°; C7-N8-C9-O10 -10°; N8-C9-C11-C12 -179°; C11-C12-N13-O14 -154°; N1 on C2 axial; N8 on C7 equatorial; hydrogen bond N13-H···O10 2.14 Å	0.00
2	H19-N1-C2-C3 71°; N6-C7-N8-C9 -144°; C7-N8-C9-O10 8°; N8-C9-C11-C12 177°; C11-C12-N13-O14 155°; N1 on C2 equatorial; N8 on C7 axial; hydrogen bond N13-H···O10 2.15 Å	0.44
3	H19-N1-C2-C3 67°; N6-C7-N8-C9 -142°; C7-N8-C9-O10 9°; N8-C9-C11-C12 175°; C11-C12-N13-O14 65°; N1 on C2 equatorial; N8 on C7 axial; hydrogen bond O14-H···O10 1.84 Å	0.97
4	H19-N1-C2-C3 -176°; N6-C7-N8-C9 -134°; C7-N8-C9-O10 -8°; N8-C9-C11-C12 11°; C11-C12-N13-O14 -179°; N1 on C2 equatorial; N8 on C7 axial	2.70

N[C@H]1CCCN[C@@H]1NC(=O)c1c(NO)c[nH]c1F

conformer	shape	ΔE (kcal/mol)
1	H19-N1-C2-C3 60°; N6-C7-N8-C9 -57°; C7-N8-C9-O10 -32°; N8-C9-C11-C12 -36°; C11-C12-N13-O14 -74°; N1 on C2 equatorial; N8 on C7 equatorial; hydrogen bond O14-H···N6 2.01 Å	0.00
2	H19-N1-C2-C3 56°; N6-C7-N8-C9 -57°; C7-N8-C9-O10 -6°; N8-C9-C11-C12 -177°; C11-C12-N13-O14 -154°; N1 on C2 equatorial; N8 on C7 equatorial; hydrogen bond N6-H···O10 2.26 Å; hydrogen bond N13-H···O10 2.15 Å	0.34
3	H19-N1-C2-C3 165°; N6-C7-N8-C9 131°; C7-N8-C9-O10 -1°; N8-C9-C11-C12 171°; C11-C12-N13-O14 66°; N1 on C2 axial; N8 on C7 axial; hydrogen bond O14-H···O10 1.84 Å	1.54
4	H19-N1-C2-C3 176°; N6-C7-N8-C9 137°; C7-N8-C9-O10 13°; N8-C9-C11-C12 -174°; C11-C12-N13-O14 -155°; N1 on C2 equatorial; N8 on C7 equatorial; hydrogen bond N13-H···O10 2.15 Å	1.75
5	H19-N1-C2-C3 176°; N6-C7-N8-C9 138°; C7-N8-C9-O10 12°; N8-C9-C11-C12 174°; C11-C12-N13-O14 66°; N1 on C2 equatorial; N8 on C7 equatorial; hydrogen bond O14-H···O10 1.85 Å	2.61